Calculated forces (hartree/bohr, ±0.00018) and positions (bohr), distorted molecules. Atoms in the order of the SMILES, hydrogens last

CN(C)Cc1cccc([N+](=O)[O-])c1

Energy above the relaxed shape: 0.0352 hartree

atom Fx Fy Fz x y z
C1 0.0852 0.1011 -0.0396 5.001 3.108 -2.875
N2 -0.1723 -0.1549 0.0596 3.404 1.423 -2.211
C3 0.0311 0.0200 0.0009 1.637 0.461 -4.267
C4 0.0281 0.0138 -0.0129 1.620 2.131 -0.067
C5 0.0079 -0.0040 -0.0082 0.007 0.083 1.077
C6 0.0000 -0.0005 0.0001 1.078 -2.238 1.733
C7 0.0003 0.0002 0.0000 -0.378 -4.132 2.822
C8 -0.0001 -0.0004 0.0000 -2.937 -3.746 3.278
C9 0.0004 0.0003 0.0003 -3.966 -1.438 2.611
N10 -0.0002 0.0005 0.0000 -6.673 -1.001 3.056
O11 0.0002 0.0000 0.0000 -7.899 -2.726 3.979
O12 0.0003 -0.0003 0.0000 -7.535 1.062 2.474
C13 0.0000 0.0017 -0.0011 -2.550 0.479 1.520
H14 0.0048 0.0121 -0.0049 4.080 4.837 -3.573
H15 0.0057 0.0044 -0.0030 6.196 2.365 -4.374
H16 0.0056 0.0053 -0.0007 6.192 3.606 -1.274
H17 -0.0019 -0.0006 -0.0029 2.844 -0.269 -5.764
H18 0.0001 -0.0013 -0.0004 0.549 2.067 -5.023
H19 0.0062 0.0022 0.0094 0.318 -1.016 -3.715
H20 -0.0023 0.0017 0.0032 2.879 2.886 1.385
H21 0.0008 -0.0008 0.0002 0.397 3.698 -0.689
H22 0.0000 0.0000 0.0000 3.061 -2.547 1.349
H23 0.0001 -0.0002 0.0001 0.475 -5.919 3.317
H24 0.0001 0.0000 0.0000 -4.119 -5.179 4.115
H25 0.0000 0.0000 -0.0001 -3.456 2.238 1.022

CC(=O)C[C@@H](CC=O)c1ccc(C#N)cc1

Energy above the relaxed shape: 0.0211 hartree

atom Fx Fy Fz x y z
C1 0.0262 0.0046 -0.0124 -6.055 5.022 -1.748
C2 -0.0305 -0.0143 -0.0179 -3.394 4.602 -0.665
O3 0.0167 0.0157 0.0101 -2.144 6.343 0.040
C4 -0.0258 -0.0044 0.0119 -2.481 1.885 -0.700
C5 -0.0008 -0.0070 -0.0031 0.131 1.548 0.362
C6 -0.0032 -0.0456 0.0159 0.218 2.101 3.170
C7 0.0732 0.0436 -0.0325 2.806 2.228 4.222
O8 -0.0628 -0.0178 0.0399 4.795 2.481 2.899
C9 0.0187 0.0135 0.0066 1.129 -1.050 -0.296
C10 0.0165 0.0202 -0.0203 3.438 -1.340 -1.503
C11 -0.0052 0.0136 0.0178 4.393 -3.700 -2.183
C12 -0.0438 -0.0366 0.0040 3.160 -5.822 -1.368
C13 -0.0038 0.0293 0.0056 4.033 -8.359 -2.005
N14 0.0038 -0.0137 -0.0028 4.752 -10.345 -2.530
C15 0.0352 0.0244 -0.0041 0.733 -5.634 -0.154
C16 -0.0310 -0.0350 0.0039 -0.117 -3.197 0.437
H17 0.0023 -0.0013 -0.0007 -6.089 4.456 -3.729
H18 -0.0159 -0.0141 0.0146 -7.439 3.924 -0.832
H19 -0.0015 0.0088 0.0032 -6.528 6.991 -1.665
H20 0.0098 0.0087 -0.0095 -3.894 0.744 0.403
H21 0.0034 -0.0007 0.0011 -2.664 1.222 -2.650
H22 0.0119 0.0093 -0.0065 1.302 2.921 -0.542
H23 0.0008 0.0143 -0.0130 -0.665 0.512 4.303
H24 -0.0048 0.0110 -0.0001 -0.755 3.791 3.730
H25 -0.0013 -0.0113 -0.0058 2.964 2.623 6.280
H26 -0.0107 -0.0148 0.0055 4.535 0.370 -2.042
H27 0.0159 0.0022 -0.0095 6.131 -3.913 -3.137
H28 -0.0019 -0.0044 0.0009 -0.297 -7.289 0.394
H29 0.0084 0.0016 -0.0028 -1.958 -3.073 1.387